# Conformers (calculated, isolated molecules, atoms numbered as in the SMILES, hydrogens last, ±0.1 kcal/mol)

## CCc1ccc2c(SC)cccc2c1

conformer: shape | relative energy (kcal/mol)
1: C1-C2-C3-C4 -76°; C6-C7-S8-C9 74° | 0.00
2: C1-C2-C3-C4 75°; C6-C7-S8-C9 75° | 0.02
3: C1-C2-C3-C4 -179°; C6-C7-S8-C9 -76° | 0.44

## CCCSCOC(F)(F)F

1: C1-C2-C3-S4 179°; C2-C3-S4-C5 74°; C3-S4-C5-O6 69°; S4-C5-O6-C7 -158°; C5-O6-C7-F8 -177° | 0.00
2: C1-C2-C3-S4 179°; C2-C3-S4-C5 75°; C3-S4-C5-O6 69°; S4-C5-O6-C7 -162°; C5-O6-C7-F8 -56° | 0.01
3: C1-C2-C3-S4 -61°; C2-C3-S4-C5 -73°; C3-S4-C5-O6 81°; S4-C5-O6-C7 176°; C5-O6-C7-F8 59° | 0.29
4: C1-C2-C3-S4 -180°; C2-C3-S4-C5 179°; C3-S4-C5-O6 -70°; S4-C5-O6-C7 171°; C5-O6-C7-F8 178° | 0.34
5: C1-C2-C3-S4 65°; C2-C3-S4-C5 176°; C3-S4-C5-O6 72°; S4-C5-O6-C7 -170°; C5-O6-C7-F8 -177° | 0.67

## C=C(O)CC(C)C

1: C1-C2-O3-H10 0°; C1-C2-C4-C5 -118°; C2-C4-C5-C6 61° | 0.00
2: C1-C2-O3-H10 0°; C1-C2-C4-C5 94°; C2-C4-C5-C6 61° | 1.26
3: C1-C2-O3-H10 0°; C1-C2-C4-C5 103°; C2-C4-C5-C6 -62° | 1.58
4: C1-C2-O3-H10 178°; C1-C2-C4-C5 117°; C2-C4-C5-C6 176° | 1.69
5: C1-C2-O3-H10 179°; C1-C2-C4-C5 96°; C2-C4-C5-C6 60° | 2.64